## Calculated geometry (gas phase, Å, at the energy minimum)

### C=CC/C=C/CO[C@H](C=C)c1ccc(N)cc1, C15H19NO

36
C15H19NO
C 2.27 0.46 4.11
C 1.78 1.26 3.16
C 0.43 1.91 3.20
C -0.44 1.39 2.09
C -0.87 2.12 1.06
C -1.70 1.56 -0.05
O -1.08 1.70 -1.32
C 0.12 0.95 -1.45
C 0.71 1.26 -2.79
C 0.17 2.07 -3.70
C -0.12 -0.53 -1.29
C -1.00 -1.20 -2.14
C -1.24 -2.56 -1.99
C -0.58 -3.29 -0.99
N -0.87 -4.65 -0.81
C 0.30 -2.63 -0.14
C 0.52 -1.26 -0.29
H 1.69 0.23 4.99
H 3.24 0.01 4.02
H 2.38 1.47 2.28
H 0.53 2.99 3.11
H -0.04 1.70 4.17
H -0.69 0.34 2.13
H -0.60 3.17 0.99
H -2.64 2.11 -0.14
H -1.94 0.51 0.16
H 0.83 1.26 -0.68
H 1.65 0.75 -3.00
H 0.66 2.24 -4.65
H -0.76 2.58 -3.50
H -1.50 -0.65 -2.92
H -1.93 -3.07 -2.65
H -1.18 -5.12 -1.64
H -0.13 -5.16 -0.35
H 0.80 -3.17 0.65
H 1.20 -0.76 0.38

Rotational constants (GHz): 0.486, 0.323, 0.227

### C=CC/C=C\CO[C@H](C=C)c1ccco1, C13H16O2

31
C13H16O2
C -0.87 3.16 1.52
C -1.33 2.16 2.26
C -0.58 0.89 2.53
C -1.41 -0.33 2.24
C -1.01 -1.47 1.67
C 0.37 -1.79 1.18
O 0.36 -2.38 -0.11
C -0.13 -1.51 -1.13
C -0.19 -2.33 -2.38
C 0.19 -1.93 -3.58
C 0.67 -0.26 -1.25
C 0.33 1.05 -1.14
C 1.53 1.80 -1.33
C 2.51 0.88 -1.54
O 2.00 -0.38 -1.49
H -1.44 4.06 1.36
H 0.11 3.11 1.05
H -2.32 2.25 2.71
H 0.35 0.88 1.97
H -0.31 0.87 3.59
H -2.45 -0.27 2.56
H -1.73 -2.27 1.54
H 1.02 -0.90 1.19
H 0.83 -2.54 1.82
H -1.15 -1.19 -0.86
H -0.61 -3.32 -2.24
H 0.09 -2.57 -4.45
H 0.62 -0.95 -3.74
H -0.66 1.43 -0.92
H 1.65 2.87 -1.32
H 3.56 0.96 -1.72

Rotational constants (GHz): 0.797, 0.459, 0.342

### C=CC/C=C/CO[C@H](C=C)c1cccs1, C13H16OS

31
C13H16OS
C 3.82 -1.98 0.65
C 3.00 -1.07 1.19
C 1.99 -1.37 2.26
C 0.59 -1.18 1.75
C -0.26 -0.25 2.18
C -1.63 -0.07 1.62
O -1.82 1.22 1.04
C -0.98 1.47 -0.09
C -1.18 2.92 -0.43
C -1.29 3.41 -1.66
C -1.24 0.51 -1.21
C -0.32 -0.28 -1.86
C -0.91 -1.09 -2.86
C -2.26 -0.92 -2.94
S -2.82 0.24 -1.82
H 3.80 -3.01 0.98
H 4.52 -1.71 -0.12
H 3.03 -0.05 0.84
H 2.15 -0.72 3.12
H 2.12 -2.40 2.60
H 0.28 -1.83 0.93
H 0.04 0.43 2.98
H -1.84 -0.85 0.88
H -2.39 -0.12 2.40
H 0.07 1.33 0.21
H -1.20 3.58 0.43
H -1.40 4.47 -1.82
H -1.28 2.77 -2.54
H 0.73 -0.27 -1.61
H -0.36 -1.78 -3.48
H -2.95 -1.41 -3.60

Rotational constants (GHz): 0.717, 0.329, 0.287

### C=CCO[C@H](C=C)B(O)O, C6H11BO3

21
C6H11BO3
C -0.40 -0.95 -2.84
C -0.98 -1.62 -1.85
C -0.75 -1.38 -0.40
O 0.27 -0.42 -0.21
C 0.34 0.07 1.12
C -0.69 1.12 1.41
C -1.47 1.69 0.49
B 1.81 0.65 1.32
O 2.15 1.21 2.51
O 2.71 0.56 0.31
H -0.63 -1.18 -3.87
H 0.30 -0.16 -2.63
H -1.69 -2.41 -2.07
H -0.47 -2.32 0.10
H -1.68 -1.04 0.07
H 0.20 -0.76 1.83
H -0.75 1.44 2.45
H -2.18 2.46 0.76
H -1.41 1.39 -0.55
H 3.05 1.53 2.51
H 2.30 0.12 -0.45

Rotational constants (GHz): 2.011, 0.822, 0.673

### C=CCO[C@H](C=C)C(=C)C, C9H14O

24
C9H14O
C -0.16 2.91 0.96
C 0.08 2.72 -0.33
C 0.70 1.48 -0.91
O 0.88 0.46 0.05
C -0.30 -0.29 0.29
C -0.16 -1.01 1.60
C 0.90 -0.91 2.41
C -0.55 -1.28 -0.84
C -1.72 -1.28 -1.48
C 0.57 -2.22 -1.16
H 0.08 2.15 1.69
H -0.60 3.83 1.32
H -0.17 3.50 -1.05
H 0.09 1.12 -1.74
H 1.68 1.72 -1.30
H -1.16 0.38 0.35
H -1.00 -1.64 1.87
H 1.74 -0.29 2.15
H 0.93 -1.45 3.34
H -1.93 -1.99 -2.27
H -2.50 -0.57 -1.22
H 0.28 -2.89 -1.97
H 1.46 -1.67 -1.46
H 0.84 -2.81 -0.29

Rotational constants (GHz): 1.671, 1.023, 0.790